**Computed dissociation curves (isolated molecules, molecules kept rigid in the shapes that they have in contact, zero with the same shapes far apart, ±0.1 kcal/mol)**

NCC=C=O and NC=O (formamide), N···H

{"distance_angstrom": 1.61, "interaction_energy_kcal_per_mol": -4.1}
{"distance_angstrom": 1.81, "interaction_energy_kcal_per_mol": -8.9}
{"distance_angstrom": 2.01, "interaction_energy_kcal_per_mol": -10.0}
{"distance_angstrom": 2.21, "interaction_energy_kcal_per_mol": -9.4}
{"distance_angstrom": 2.41, "interaction_energy_kcal_per_mol": -8.2}
{"distance_angstrom": 2.71, "interaction_energy_kcal_per_mol": -6.3}
{"distance_angstrom": 3.01, "interaction_energy_kcal_per_mol": -4.6}
{"distance_angstrom": 3.51, "interaction_energy_kcal_per_mol": -2.7}
{"distance_angstrom": 4.01, "interaction_energy_kcal_per_mol": -1.7}
{"distance_angstrom": 5.01, "interaction_energy_kcal_per_mol": -0.7}
{"distance_angstrom": 6.01, "interaction_energy_kcal_per_mol": -0.3}
{"distance_angstrom": 8.01, "interaction_energy_kcal_per_mol": -0.1}

C1CNC1 and CCl (chloromethane), C···Cl

{"distance_angstrom": 3.42, "interaction_energy_kcal_per_mol": -1.8}
{"distance_angstrom": 3.62, "interaction_energy_kcal_per_mol": -3.7}
{"distance_angstrom": 3.82, "interaction_energy_kcal_per_mol": -4.1}
{"distance_angstrom": 4.02, "interaction_energy_kcal_per_mol": -3.9}
{"distance_angstrom": 4.22, "interaction_energy_kcal_per_mol": -3.4}
{"distance_angstrom": 4.52, "interaction_energy_kcal_per_mol": -2.6}
{"distance_angstrom": 4.82, "interaction_energy_kcal_per_mol": -1.9}
{"distance_angstrom": 5.32, "interaction_energy_kcal_per_mol": -1.2}
{"distance_angstrom": 5.82, "interaction_energy_kcal_per_mol": -0.7}
{"distance_angstrom": 6.82, "interaction_energy_kcal_per_mol": -0.3}
{"distance_angstrom": 7.82, "interaction_energy_kcal_per_mol": -0.2}
{"distance_angstrom": 9.82, "interaction_energy_kcal_per_mol": -0.1}

[O-][N+]#CC1CC1 and c1cnc[nH]1, N···N

{"distance_angstrom": 2.55, "interaction_energy_kcal_per_mol": -4.9}
{"distance_angstrom": 2.75, "interaction_energy_kcal_per_mol": -9.2}
{"distance_angstrom": 2.95, "interaction_energy_kcal_per_mol": -10.2}
{"distance_angstrom": 3.15, "interaction_energy_kcal_per_mol": -9.7}
{"distance_angstrom": 3.35, "interaction_energy_kcal_per_mol": -8.6}
{"distance_angstrom": 3.65, "interaction_energy_kcal_per_mol": -6.8}
{"distance_angstrom": 3.95, "interaction_energy_kcal_per_mol": -5.3}
{"distance_angstrom": 4.45, "interaction_energy_kcal_per_mol": -3.5}
{"distance_angstrom": 4.95, "interaction_energy_kcal_per_mol": -2.4}
{"distance_angstrom": 5.95, "interaction_energy_kcal_per_mol": -1.2}
{"distance_angstrom": 6.95, "interaction_energy_kcal_per_mol": -0.7}
{"distance_angstrom": 8.95, "interaction_energy_kcal_per_mol": -0.3}

c1cc[nH+]cc1 (pyridinium) and [H][H] (hydrogen), N···H

{"distance_angstrom": 2.65, "interaction_energy_kcal_per_mol": -0.6}
{"distance_angstrom": 2.85, "interaction_energy_kcal_per_mol": -1.8}
{"distance_angstrom": 3.05, "interaction_energy_kcal_per_mol": -2.1}
{"distance_angstrom": 3.25, "interaction_energy_kcal_per_mol": -1.9}
{"distance_angstrom": 3.45, "interaction_energy_kcal_per_mol": -1.7}
{"distance_angstrom": 3.75, "interaction_energy_kcal_per_mol": -1.2}
{"distance_angstrom": 4.05, "interaction_energy_kcal_per_mol": -0.9}
{"distance_angstrom": 4.55, "interaction_energy_kcal_per_mol": -0.6}
{"distance_angstrom": 5.05, "interaction_energy_kcal_per_mol": -0.4}
{"distance_angstrom": 6.05, "interaction_energy_kcal_per_mol": -0.2}
{"distance_angstrom": 7.05, "interaction_energy_kcal_per_mol": -0.1}
{"distance_angstrom": 9.05, "interaction_energy_kcal_per_mol": 0.0}

N#CC=C=O and c1ccsc1 (thiophene), C···S

{"distance_angstrom": 3.27, "interaction_energy_kcal_per_mol": -2.5}
{"distance_angstrom": 3.47, "interaction_energy_kcal_per_mol": -4.2}
{"distance_angstrom": 3.67, "interaction_energy_kcal_per_mol": -4.6}
{"distance_angstrom": 3.87, "interaction_energy_kcal_per_mol": -4.4}
{"distance_angstrom": 4.07, "interaction_energy_kcal_per_mol": -3.9}
{"distance_angstrom": 4.37, "interaction_energy_kcal_per_mol": -3.1}
{"distance_angstrom": 4.67, "interaction_energy_kcal_per_mol": -2.3}
{"distance_angstrom": 5.17, "interaction_energy_kcal_per_mol": -1.5}
{"distance_angstrom": 5.67, "interaction_energy_kcal_per_mol": -0.9}
{"distance_angstrom": 6.67, "interaction_energy_kcal_per_mol": -0.4}
{"distance_angstrom": 7.67, "interaction_energy_kcal_per_mol": -0.2}
{"distance_angstrom": 9.67, "interaction_energy_kcal_per_mol": -0.1}

OC[C@@H]1C[N@@]1Cl and COC=O (methyl formate), H···O

{"distance_angstrom": 1.49, "interaction_energy_kcal_per_mol": -3.3}
{"distance_angstrom": 1.69, "interaction_energy_kcal_per_mol": -7.5}
{"distance_angstrom": 1.89, "interaction_energy_kcal_per_mol": -8.4}
{"distance_angstrom": 2.09, "interaction_energy_kcal_per_mol": -7.9}
{"distance_angstrom": 2.29, "interaction_energy_kcal_per_mol": -6.9}
{"distance_angstrom": 2.59, "interaction_energy_kcal_per_mol": -5.4}
{"distance_angstrom": 2.89, "interaction_energy_kcal_per_mol": -4.0}
{"distance_angstrom": 3.39, "interaction_energy_kcal_per_mol": -2.5}
{"distance_angstrom": 3.89, "interaction_energy_kcal_per_mol": -1.5}
{"distance_angstrom": 4.89, "interaction_energy_kcal_per_mol": -0.6}
{"distance_angstrom": 5.89, "interaction_energy_kcal_per_mol": -0.3}
{"distance_angstrom": 7.89, "interaction_energy_kcal_per_mol": -0.1}